**Bond dissociation enthalpies of O=C1OC(CO)CC1F (calculated, isolated molecules, 298.15 K, machine-learned potential, ±2 kJ/mol)**

bond,radicals formed,bond dissociation enthalpy (kJ/mol)
C-C,O=C1O[CH]CC1F + [CH2]O,369
C-H,O=C1OC(CO)C[C]1F + [H],389
C-H,O=C1OC([CH]O)CC1F + [H],404
C-O,[CH2]C1CC(F)C(=O)O1 + [OH],404
C-H,O=C1O[C](CO)CC1F + [H],409
C-H,O=C1OC(CO)[CH]C1F + [H],422
C-F,O=C1[CH]CC(CO)O1 + [F],432
O-H,[O]CC1CC(F)C(=O)O1 + [H],449